Conformers (computed, isolated molecules, atoms numbered as in the SMILES, hydrogens last, from a machine-learned potential, ±0.4 kJ/mol)

**C[Si](C)(C)CC(=O)/C=C(\O)CF**

conformer	shape	energy above the lowest (kJ/mol)
1	C1-Si2-C5-C6 -59°; Si2-C5-C6-O7 -87°; C5-C6-C8-C9 -178°; C8-C9-O10-H25 0°; C8-C9-C11-F12 -2°; hydrogen bond O10-H···O7 1.63 Å	0.0
2	C1-Si2-C5-C6 -66°; Si2-C5-C6-O7 -89°; C5-C6-C8-C9 -178°; C8-C9-O10-H25 0°; C8-C9-C11-F12 -1°; hydrogen bond O10-H···O7 1.63 Å	0.0
3	C1-Si2-C5-C6 -172°; Si2-C5-C6-O7 91°; C5-C6-C8-C9 177°; C8-C9-O10-H25 0°; C8-C9-C11-F12 2°; hydrogen bond O10-H···O7 1.63 Å	0.1
4	C1-Si2-C5-C6 -52°; Si2-C5-C6-O7 -83°; C5-C6-C8-C9 -177°; C8-C9-O10-H25 0°; C8-C9-C11-F12 0°; hydrogen bond O10-H···O7 1.63 Å	0.2

**C[Si](C)(C)CC(=O)/C=C(\O)F**

conformer	shape	energy above the lowest (kJ/mol)
1	C1-Si2-C5-C6 179°; Si2-C5-C6-O7 83°; C5-C6-C8-C9 177°; C8-C9-O10-H24 0°; hydrogen bond O10-H···O7 1.51 Å	0.0
2	C1-Si2-C5-C6 64°; Si2-C5-C6-O7 -82°; C5-C6-C8-C9 -178°; C8-C9-O10-H24 0°; hydrogen bond O10-H···O7 1.51 Å	0.0
3	C1-Si2-C5-C6 -62°; Si2-C5-C6-O7 1°; C5-C6-C8-C9 -180°; C8-C9-O10-H24 0°; hydrogen bond O10-H···O7 1.55 Å	11.6

**C[Si](C)(C)CC(=O)/C=C(/O)[SiH3]**

conformer	shape	energy above the lowest (kJ/mol)
1	C1-Si2-C5-C6 178°; Si2-C5-C6-O7 -87°; C5-C6-C8-C9 -177°; C8-C9-O10-H24 -180°	0.0
2	C1-Si2-C5-C6 -68°; Si2-C5-C6-O7 -90°; C5-C6-C8-C9 -176°; C8-C9-O10-H24 -180°	0.1
3	C1-Si2-C5-C6 -60°; Si2-C5-C6-O7 -87°; C5-C6-C8-C9 -177°; C8-C9-O10-H24 0°	12.3